# Reaction enthalpies from bond strengths (computed, gas phase, 298.15 K, bond dissociation enthalpies in kJ/mol, machine-learned potential, ±3 kJ/mol)

COc1cccc2ccc(SC)cc12 + hydrogen chloride, Cl → COc1cccc2ccc(SC)c(Cl)c12 + hydrogen, [H][H]: ΔH 104.0 kJ/mol
  broken: C-H in COc1cccc2ccc(SC)cc12 474.2, Cl-H in hydrogen chloride, Cl 431.1
  formed: C-Cl in COc1cccc2ccc(SC)c(Cl)c12 365.9, H-H in hydrogen, [H][H] 435.4